Conformers of CCC[C@@H](C)CC(=O)O, computed (gas phase, atoms numbered as in the SMILES, hydrogens last, ±0.4 kJ/mol):

conformer: shape | relative energy (kJ/mol)
1: C1-C2-C3-C4 176°; C2-C3-C4-C5 65°; C3-C4-C6-C7 69°; C4-C6-C7-O8 17°; C6-C7-O9-H23 -178° | 0.0
2: C1-C2-C3-C4 -175°; C2-C3-C4-C5 171°; C3-C4-C6-C7 170°; C4-C6-C7-O8 -22°; C6-C7-O9-H23 177° | 0.5
3: C1-C2-C3-C4 59°; C2-C3-C4-C5 61°; C3-C4-C6-C7 69°; C4-C6-C7-O8 19°; C6-C7-O9-H23 -177° | 1.4
4: C1-C2-C3-C4 -176°; C2-C3-C4-C5 173°; C3-C4-C6-C7 -179°; C4-C6-C7-O8 117°; C6-C7-O9-H23 180° | 1.8
5: C1-C2-C3-C4 -176°; C2-C3-C4-C5 180°; C3-C4-C6-C7 82°; C4-C6-C7-O8 32°; C6-C7-O9-H23 -177° | 2.3